A distorted molecule, calculated positions (bohr) and forces (hartree/bohr, ±0.00018). Atoms in the order of the SMILES, hydrogens last

**OB(O)/C=C/C=C\C1CCC1**

Energy above the relaxed shape: 0.1591 hartree

24
positions, forces
O 8.814 4.554 1.149 0.0211 0.0415 0.1006
B 6.573 3.423 1.773 0.0013 0.0526 0.0437
O 5.345 4.192 4.034 -0.0097 -0.0296 -0.0130
C 5.332 1.926 -0.182 -0.0128 -0.0578 -0.0848
C 2.959 0.980 -0.189 0.0363 -0.0073 -0.0210
C 1.889 -0.577 -2.138 0.0326 0.0088 -0.0167
C -0.378 -1.466 -2.463 -0.1034 -0.0319 0.0242
C -2.741 -1.370 -0.562 0.1195 0.0897 -0.0039
C -5.263 -0.429 -1.375 0.0316 0.1342 0.0274
C -6.459 -1.986 0.468 -0.0304 -0.0817 0.0761
C -3.608 -3.637 0.480 -0.1172 -0.1361 0.0065
H 9.326 5.597 2.999 -0.0195 -0.0439 -0.0865
H 3.737 3.249 4.314 0.0307 0.0184 -0.0056
H 6.394 1.375 -2.006 -0.0110 0.0158 0.0304
H 2.000 1.114 1.460 -0.0405 0.0100 0.0487
H 3.105 -1.095 -3.656 0.0173 0.0026 -0.0090
H -1.028 -2.705 -4.046 0.0202 0.0132 0.0065
H -2.136 -0.293 1.155 -0.0010 0.0049 -0.0144
H -5.585 1.913 -1.224 0.0094 -0.0605 -0.0025
H -5.464 -0.761 -3.231 -0.0226 -0.0233 -0.0664
H -6.803 -1.295 2.694 0.0082 -0.0115 -0.0688
H -8.064 -3.166 -0.279 0.0101 0.0148 0.0181
H -3.837 -5.434 -1.098 0.0060 0.0508 0.0404
H -3.525 -4.654 2.405 0.0239 0.0263 -0.0300

Bond to hydrogen, length, relaxed length, force on H away from its neighbour:
O1–H12 2.185 1.813 -0.0988
O3–H13 1.885 1.807 -0.0362
C4–H14 2.181 2.051 -0.0348
C5–H15 1.912 2.053 0.0630
C6–H16 2.013 2.047 0.0166
C7–H17 2.113 2.052 -0.0188
C8–H18 2.115 2.059 -0.0095
C9–H19 2.369 2.055 -0.0613
C9–H20 1.896 2.061 0.0715
C10–H21 2.356 2.059 -0.0696
C10–H22 2.128 2.052 -0.0222
C11–H23 2.402 2.060 -0.0651
C11–H24 2.179 2.056 -0.0379